Conformers of CC[C@H]1CCOCN1 (calculated, gas phase, atoms numbered as in the SMILES, hydrogens last, machine-learned potential, ±0.1 kcal/mol)

conformer: shape | energy above the lowest (kcal/mol)
1: C1-C2-C3-C4 174°; C2 on C3 equatorial | 0.00
2: C1-C2-C3-C4 -63°; C2 on C3 equatorial | 1.02